# Isomers of C10H8OS2, calculated (isolated molecules, 298.15 K, from a machine-learned potential, ±2 kJ/mol)

isomer	ΔH relative to the lowest isomer listed (kJ/mol)
c1csc([C@H]2O[C@@H]2c2cccs2)c1	136
S=C(Cc1ccco1)c1cccs1	103
O=C(Cc1cccs1)c1cccs1	26
CC(=O)c1ccc(-c2cccs2)s1	0